A relaxed molecule: computed positions (Å); atoms in the order of the SMILES, hydrogens last

17
C4H6ClF3O2S
C -1.986 1.051 1.084
S -1.493 -0.555 0.552
O -1.784 -1.471 1.613
O -2.008 -0.777 -0.768
C 0.291 -0.514 0.420
C 0.802 0.079 -0.877
Cl 0.731 1.853 -0.868
C 2.240 -0.349 -1.133
F 2.715 0.170 -2.259
F 3.051 0.007 -0.138
F 2.292 -1.680 -1.244
H -1.756 1.779 0.313
H -3.060 0.976 1.239
H -1.488 1.286 2.020
H 0.704 -0.015 1.294
H 0.548 -1.573 0.467
H 0.200 -0.268 -1.714

Bonds of each atom but hydrogen, with their lengths:
C1: S2 1.762, H12 1.085, H13 1.088, H14 1.086
S2: C1 1.762, O3 1.432, O4 1.434, C5 1.789
O3: S2 1.432
O4: S2 1.434
C5: S2 1.789, C6 1.515, H15 1.088, H16 1.091
C6: C5 1.515, Cl7 1.775, C8 1.522, H17 1.088
Cl7: C6 1.775
C8: C6 1.522, F9 1.328, F10 1.332, F11 1.337
F9: C8 1.328
F10: C8 1.332
F11: C8 1.337

Double bonds: S2=O3, S2=O4

SMILES: CS(=O)(=O)C[C@@H](Cl)C(F)(F)F